## Calculated bond strengths (isolated molecules, 298.15 K, ±2 kJ/mol)

### CCCOC(=O)NCN

bond: radicals formed | bond dissociation enthalpy (kJ/mol)
- N-H: CCCOC(=O)[N]CN + hydrogen atom, [H] | 455.4
- N-H: CCCOC(=O)NC[NH] + hydrogen atom, [H] | 428.5
- C-N: CCCO[C]=O + [NH]CN | 425.6
- C-H: [CH2]CCOC(=O)NCN + hydrogen atom, [H] | 425.5
- C-O: CCC[O] + NCN[C]=O | 416.4
- C-H: C[CH]COC(=O)NCN + hydrogen atom, [H] | 416.0
- C-H: CC[CH]OC(=O)NCN + hydrogen atom, [H] | 410.4
- C-H: CCCOC(=O)N[CH]N + hydrogen atom, [H] | 394.9
- C-N: CCCOC([NH])=O + [CH2]N | 387.6
- C-C: methyl radical, [CH3] + [CH2]COC(=O)NCN | 379.7
- C-O: [CH2]CC + NCNC([O])=O | 377.5
- C-C: ethyl radical, [CH2]C + [CH2]OC(=O)NCN | 372.4
- C-N: [CH2]NC(=O)OCCC + amino radical, [NH2] | 349.3

### CCCOC(=O)NCN(C)C

- N-H: CCCOC(=O)[N]CN(C)C + hydrogen atom, [H] | 451.1
- C-N: CCCO[C]=O + CN(C)C[NH] | 427.1
- C-H: [CH2]CCOC(=O)NCN(C)C + hydrogen atom, [H] | 424.9
- C-H: C[CH]COC(=O)NCN(C)C + hydrogen atom, [H] | 416.2
- C-O: CCC[O] + CN(C)CN[C]=O | 414.5
- C-H: CC[CH]OC(=O)NCN(C)C + hydrogen atom, [H] | 412.4
- C-H: CCCOC(=O)N[CH]N(C)C + hydrogen atom, [H] | 393.9
- C-H: [CH2]N(C)CNC(=O)OCCC + hydrogen atom, [H] | 390.4
- C-N: CCCOC([NH])=O + [CH2]N(C)C | 379.7
- C-C: methyl radical, [CH3] + [CH2]COC(=O)NCN(C)C | 379.5
- C-O: [CH2]CC + CN(C)CNC([O])=O | 374.9
- C-C: ethyl radical, [CH2]C + [CH2]OC(=O)NCN(C)C | 372.4
- C-N: CCCOC(=O)NC[N]C + methyl radical, [CH3] | 334.7
- C-N: [CH2]NC(=O)OCCC + C[N]C | 319.9

### CCCOC(=O)NCNC(C)=O

- N-H: CCCOC(=O)[N]CNC(C)=O + hydrogen atom, [H] | 464.5
- N-H: CCCOC(=O)NC[N]C(C)=O + hydrogen atom, [H] | 461.4
- C-N: CCCO[C]=O + CC(=O)NC[NH] | 434.1
- C-H: [CH2]CCOC(=O)NCNC(C)=O + hydrogen atom, [H] | 425.8
- C-O: CCC[O] + CC(=O)NCN[C]=O | 419.5
- C-H: C[CH]COC(=O)NCNC(C)=O + hydrogen atom, [H] | 415.7
- C-N: CCCOC(=O)NC[NH] + acetyl radical, C[C]=O | 414.9
- C-H: [CH2]C(=O)NCNC(=O)OCCC + hydrogen atom, [H] | 411.4
- C-H: CCCOC(=O)N[CH]NC(C)=O + hydrogen atom, [H] | 411.4
- C-H: CC[CH]OC(=O)NCNC(C)=O + hydrogen atom, [H] | 410.2
- C-N: CCCOC([NH])=O + [CH2]NC(C)=O | 392.9
- C-N: [CH2]NC(=O)OCCC + CC([NH])=O | 392.4
- C-C: methyl radical, [CH3] + [CH2]COC(=O)NCNC(C)=O | 379.8
- C-O: [CH2]CC + CC(=O)NCNC([O])=O | 378.9
- C-C: CCCOC(=O)NCN[C]=O + methyl radical, [CH3] | 373.8
- C-C: ethyl radical, [CH2]C + [CH2]OC(=O)NCNC(C)=O | 373.0

### CCCOC(=O)NCO

- N-H: CCCOC(=O)[N]CO + hydrogen atom, [H] | 455.6
- O-H: CCCOC(=O)NC[O] + hydrogen atom, [H] | 449.7
- C-N: CCCO[C]=O + [NH]CO | 429.1
- C-H: [CH2]CCOC(=O)NCO + hydrogen atom, [H] | 425.7
- C-O: CCC[O] + O=[C]NCO | 422.1
- C-H: C[CH]COC(=O)NCO + hydrogen atom, [H] | 418.1
- C-N: CCCOC([NH])=O + [CH2]O | 411.3
- C-H: CC[CH]OC(=O)NCO + hydrogen atom, [H] | 410.9
- C-H: CCCOC(=O)N[CH]O + hydrogen atom, [H] | 405.6
- C-O: [CH2]NC(=O)OCCC + hydroxyl radical, [OH] | 390.9
- C-O: [CH2]CC + [O]C(=O)NCO | 381.5
- C-C: methyl radical, [CH3] + [CH2]COC(=O)NCO | 379.6
- C-C: ethyl radical, [CH2]C + [CH2]OC(=O)NCO | 373.9

### CCCOC(=O)NCOC

- N-H: CCCOC(=O)[N]COC + hydrogen atom, [H] | 457.0
- C-N: CCCO[C]=O + COC[NH] | 428.1
- C-H: [CH2]CCOC(=O)NCOC + hydrogen atom, [H] | 425.6
- C-H: CC[CH]OC(=O)NCOC + hydrogen atom, [H] | 422.0
- C-O: CCC[O] + COCN[C]=O | 417.3
- C-H: C[CH]COC(=O)NCOC + hydrogen atom, [H] | 415.6
- C-N: CCCOC([NH])=O + [CH2]OC | 404.9
- C-H: [CH2]OCNC(=O)OCCC + hydrogen atom, [H] | 404.4
- C-H: CCCOC(=O)N[CH]OC + hydrogen atom, [H] | 400.5
- C-C: methyl radical, [CH3] + [CH2]COC(=O)NCOC | 379.4
- C-O: [CH2]CC + COCNC([O])=O | 377.0
- C-C: ethyl radical, [CH2]C + [CH2]OC(=O)NCOC | 373.1
- C-O: CCCOC(=O)NC[O] + methyl radical, [CH3] | 354.2
- C-O: [CH2]NC(=O)OCCC + methoxy radical, C[O] | 349.4

### CCCOC(=O)NCS

- N-H: CCCOC(=O)[N]CS + hydrogen atom, [H] | 451.3
- C-H: [CH2]CCOC(=O)NCS + hydrogen atom, [H] | 426.0
- C-N: CCCO[C]=O + [NH]CS | 423.9
- C-O: CCC[O] + O=[C]NCS | 421.0
- C-H: C[CH]COC(=O)NCS + hydrogen atom, [H] | 415.7
- C-H: CC[CH]OC(=O)NCS + hydrogen atom, [H] | 411.1
- C-H: CCCOC(=O)N[CH]S + hydrogen atom, [H] | 386.6
- C-O: [CH2]CC + [O]C(=O)NCS | 381.2
- C-C: methyl radical, [CH3] + [CH2]COC(=O)NCS | 379.8
- C-N: CCCOC([NH])=O + [CH2]S | 379.2
- C-C: ethyl radical, [CH2]C + [CH2]OC(=O)NCS | 373.8
- S-H: CCCOC(=O)NC[S] + hydrogen atom, [H] | 369.7
- C-S: [CH2]NC(=O)OCCC + sulfanyl radical, [SH] | 290.6

### CCCOC(=O)NCc1ccccc1

- C-H: CCCOC(=O)NCc1cc[c]cc1 + hydrogen atom, [H] | 471.8
- C-H: CCCOC(=O)NCc1c[c]ccc1 + hydrogen atom, [H] | 470.7
- C-H: CCCOC(=O)NCc1[c]cccc1 + hydrogen atom, [H] | 470.4
- N-H: CCCOC(=O)[N]Cc1ccccc1 + hydrogen atom, [H] | 445.0
- C-H: [CH2]CCOC(=O)NCc1ccccc1 + hydrogen atom, [H] | 425.7
- C-N: CCCO[C]=O + [NH]Cc1ccccc1 | 425.6
- C-O: CCC[O] + O=[C]NCc1ccccc1 | 416.2
- C-H: C[CH]COC(=O)NCc1ccccc1 + hydrogen atom, [H] | 415.7
- C-H: CC[CH]OC(=O)NCc1ccccc1 + hydrogen atom, [H] | 410.1
- C-C: [CH2]NC(=O)OCCC + phenyl radical, [c]1ccccc1 | 403.4
- C-C: methyl radical, [CH3] + [CH2]COC(=O)NCc1ccccc1 | 379.9
- C-O: [CH2]CC + [O]C(=O)NCc1ccccc1 | 376.0
- C-C: ethyl radical, [CH2]C + [CH2]OC(=O)NCc1ccccc1 | 372.6
- C-N: CCCOC([NH])=O + benzyl radical, [CH2]c1ccccc1 | 350.0
- C-H: CCCOC(=O)N[CH]c1ccccc1 + hydrogen atom, [H] | 344.8

### CCNC(=O)OC

- N-H: CC[N]C(=O)OC + hydrogen atom, [H] | 449.3
- C-H: [CH2]CNC(=O)OC + hydrogen atom, [H] | 428.2
- C-N: CC[NH] + CO[C]=O | 425.5
- C-O: CCN[C]=O + methoxy radical, C[O] | 415.9
- C-H: [CH2]OC(=O)NCC + hydrogen atom, [H] | 414.1
- C-N: ethyl radical, [CH2]C + COC([NH])=O | 401.4
- C-H: C[CH]NC(=O)OC + hydrogen atom, [H] | 390.9
- C-O: CCNC([O])=O + methyl radical, [CH3] | 365.4
- C-C: methyl radical, [CH3] + [CH2]NC(=O)OC | 351.7